Reaction enthalpies from bond strengths, calculated (gas phase, 298.15 K, bond dissociation enthalpies in kcal/mol, from a machine-learned potential, ±0.5 kcal/mol):

C=Cc1[nH]cnc1Br + N -> C=CN + Brc1c[nH]cn1; broken C-C in C=Cc1[nH]cnc1Br 127.9, N-H in N 107.2; formed C-N in C=CN 102.1, C-H in Brc1c[nH]cn1 122.1; ΔH 235.1 - 224.2 = 10.9 kcal/mol